Calculated conformers (isolated molecules, atoms numbered as in the SMILES, hydrogens last, ±0.004 eV)

**COC(=O)c1cc(C=O)ccn1**

| conformer | shape | energy above the lowest (eV) |
| --- | --- | --- |
| 1 | C1-O2-C3-O4 0°; O2-C3-C5-C6 179°; C6-C7-C8-O9 180° | 0.000 |
| 2 | C1-O2-C3-O4 0°; O2-C3-C5-C6 180°; C6-C7-C8-O9 0° | 0.032 |
| 3 | C1-O2-C3-O4 0°; O2-C3-C5-C6 1°; C6-C7-C8-O9 179° | 0.062 |
| 4 | C1-O2-C3-O4 0°; O2-C3-C5-C6 -3°; C6-C7-C8-O9 0° | 0.072 |

19
COC(=O)c1cc(C=O)ccn1 conformer 1, 0.000 eV
C 2.2859 0.4798 -3.0884
O 1.4550 -0.1834 -2.1279
C 0.9760 0.6155 -1.1820
O 1.2032 1.7995 -1.1075
C 0.1070 -0.0992 -0.1907
C -0.4312 0.6501 0.8532
C -1.2396 0.0042 1.7766
C -1.8364 0.7625 2.9051
O -2.5490 0.2620 3.7417
C -1.4782 -1.3583 1.6226
C -0.8925 -2.0112 0.5475
N -0.1113 -1.4037 -0.3510
H 1.7264 1.2637 -3.5917
H 2.5865 -0.2905 -3.7882
H 3.1513 0.9174 -2.5983
H -0.2103 1.7062 0.9202
H -1.5852 1.8360 2.9357
H -2.1052 -1.8813 2.3299
H -1.0526 -3.0696 0.3932

19
COC(=O)c1cc(C=O)ccn1 conformer 2, 0.032 eV
C 0.6044 3.3347 1.8744
O 0.4438 2.4207 0.7832
C 0.2018 1.1685 1.1577
O 0.1181 0.8035 2.3051
C 0.0400 0.2297 -0.0017
C -0.2128 -1.1067 0.2800
C -0.3617 -1.9819 -0.7907
C -0.6328 -3.4255 -0.5706
O -0.7487 -3.9280 0.5203
C -0.2516 -1.4847 -2.0822
C 0.0019 -0.1266 -2.2541
N 0.1465 0.7235 -1.2404
H -0.3015 3.3680 2.4735
H 0.8003 4.2970 1.4171
H 1.4361 3.0278 2.5029
H -0.2898 -1.4504 1.3007
H -0.7242 -4.0293 -1.4902
H -0.3619 -2.1359 -2.9392
H 0.0921 0.2957 -3.2459

19
COC(=O)c1cc(C=O)ccn1 conformer 3, 0.062 eV
C 1.6100 3.2475 -0.4393
O 0.9193 2.0372 -0.1076
C 1.0432 1.0686 -1.0325
O 1.6695 1.1887 -2.0477
C 0.2967 -0.1688 -0.6230
C -0.4286 -0.2186 0.5658
C -1.0984 -1.3937 0.8804
C -1.8841 -1.4860 2.1367
O -2.4978 -2.4708 2.4701
C -1.0185 -2.4695 0.0036
C -0.2672 -2.3162 -1.1541
N 0.3803 -1.1935 -1.4717
H 2.6742 3.0551 -0.5443
H 1.4207 3.9261 0.3839
H 1.2284 3.6541 -1.3716
H -0.4648 0.6397 1.2204
H -1.8743 -0.5788 2.7647
H -1.5304 -3.3934 0.2300
H -0.1780 -3.1277 -1.8637

19
COC(=O)c1cc(C=O)ccn1 conformer 4, 0.072 eV
C 3.1933 0.7795 -1.5996
O 1.9028 0.3818 -1.1229
C 1.6467 0.7545 0.1417
O 2.4159 1.3634 0.8319
C 0.2756 0.3110 0.5684
C -0.5828 -0.3320 -0.3144
C -1.8393 -0.7092 0.1519
C -2.8056 -1.4026 -0.7368
O -2.5800 -1.6725 -1.8916
C -2.1779 -0.4307 1.4676
C -1.2426 0.2191 2.2704
N -0.0404 0.5865 1.8396
H 3.9728 0.3478 -0.9780
H 3.2561 0.4049 -2.6143
H 3.2824 1.8624 -1.5810
H -0.2936 -0.5387 -1.3330
H -3.7691 -1.6655 -0.2670
H -3.1445 -0.7111 1.8649
H -1.4698 0.4514 3.3022

**O=C1NC(=O)[C@@H]([N+](=O)[O-])[C@@H]1CCO**

| conformer | shape | energy above the lowest (eV) |
| --- | --- | --- |
| 1 | C4-C6-N7-O8 -92°; C6-C10-C11-C12 73°; C10-C11-C12-O13 -61°; C11-C12-O13-H21 173° | 0.000 |
| 2 | C4-C6-N7-O8 60°; C6-C10-C11-C12 -72°; C10-C11-C12-O13 54°; C11-C12-O13-H21 180° | 0.021 |
| 3 | C4-C6-N7-O8 -121°; C6-C10-C11-C12 -40°; C10-C11-C12-O13 -44°; C11-C12-O13-H21 -174° | 0.059 |
| 4 | C4-C6-N7-O8 64°; C6-C10-C11-C12 172°; C10-C11-C12-O13 82°; C11-C12-O13-H21 -61°; hydrogen bond O13-H···O1 1.91 Å | 0.067 |
| 5 | C4-C6-N7-O8 60°; C6-C10-C11-C12 172°; C10-C11-C12-O13 -62°; C11-C12-O13-H21 166° | 0.104 |

**O=C1NC(=O)[C@H](CCO)[C@@H]1[N+](=O)[O-]**

| conformer | shape | energy above the lowest (eV) |
| --- | --- | --- |
| 1 | C4-C6-C7-C8 76°; C6-C7-C8-O9 60°; C7-C8-O9-H20 -174°; C6-C10-N11-O12 -64° | 0.000 |
| 2 | C4-C6-C7-C8 69°; C6-C7-C8-O9 -83°; C7-C8-O9-H20 57°; C6-C10-N11-O12 108°; hydrogen bond O9-H···O5 1.90 Å | 0.017 |
| 3 | C4-C6-C7-C8 80°; C6-C7-C8-O9 60°; C7-C8-O9-H20 76°; C6-C10-N11-O12 -64° | 0.030 |
| 4 | C4-C6-C7-C8 165°; C6-C7-C8-O9 -178°; C7-C8-O9-H20 -73°; C6-C10-N11-O12 106° | 0.082 |
| 5 | C4-C6-C7-C8 167°; C6-C7-C8-O9 -176°; C7-C8-O9-H20 -170°; C6-C10-N11-O12 109° | 0.091 |